**Reaction energies (computed, gas phase, 298.15 K, from a machine-learned potential, ±3 kJ/mol)**

reaction	type	ΔH (kJ/mol)	ΔG (kJ/mol)
CC#N + COCC(C)=O ⇌ COCC(=O)CC#N + C	reverse of the exchange of groups with methane	5.9	12.6
COCC(O)CC#N ⇌ COCC(=O)CC#N + [H][H]	reverse of the hydrogenation of the C=O bond	83.7	45.2
COCC(O)(C#N)CC#N ⇌ COCC(=O)CC#N + C#N	reverse of the addition of hydrogen cyanide to the carbonyl group	52.8	5.1
COCC(=O)C(Cl)C#N + Cl ⇌ COCC(=O)CC#N + ClCl	reverse of the chlorination of a saturated carbon	86.3	83.4
CC(=O)CC#N + COC ⇌ COCC(=O)CC#N + C	reverse of the exchange of groups with methane	-13.0	-5.4
COCC(O)(O)CC#N ⇌ COCC(=O)CC#N + O	reverse of the hydration of the carbonyl group	40.2	-9.4
COCC(CC#N)=NO + O ⇌ COCC(=O)CC#N + NO	reverse of the oxime formation	50.7	44.1
N#CCC(=O)COCCl + Cl ⇌ COCC(=O)CC#N + ClCl	reverse of the chlorination of a saturated carbon	127.2	124.7
CC(C)CC(=O)COCCl + Cl ⇌ COCC(=O)CC(C)C + ClCl	reverse of the chlorination of a saturated carbon	133.8	128.7
CCC + CCC(=O)COC ⇌ COCC(=O)CC(C)C + C	reverse of the exchange of groups with methane	-17.1	-8.4
COCC(O)(C#N)CC(C)C ⇌ COCC(=O)CC(C)C + C#N	reverse of the addition of hydrogen cyanide to the carbonyl group	51.4	1.9
COCC(CC(C)C)=NO + O ⇌ COCC(=O)CC(C)C + NO	reverse of the oxime formation	47.2	38.5
CC(=O)CC(C)C + COC ⇌ COCC(=O)CC(C)C + C	reverse of the exchange of groups with methane	-12.9	-5.8
COCC(=O)CC(C)(C)Cl + Cl ⇌ COCC(=O)CC(C)C + ClCl	reverse of the chlorination of a saturated carbon	135.4	130.6
COCC(O)(O)CC(C)C ⇌ COCC(=O)CC(C)C + O	reverse of the hydration of the carbonyl group	24.6	-26.7
COCC(O)(CC(C)C)OC ⇌ COCC(=O)CC(C)C + CO	reverse of the addition of methanol to the carbonyl group	34.0	-24.4
COCC(=O)C(Cl)CN + Cl ⇌ COCC(=O)CCN + ClCl	reverse of the chlorination of a saturated carbon	112.0	109.3
COCC(O)(CCN)OC ⇌ COCC(=O)CCN + CO	reverse of the addition of methanol to the carbonyl group	29.7	-25.5
CCN + COCC(C)=O ⇌ COCC(=O)CCN + C	reverse of the exchange of groups with methane	-16.1	-5.6
COCC(O)CCN ⇌ COCC(=O)CCN + [H][H]	reverse of the hydrogenation of the C=O bond	69.1	28.2
COCC(O)(C#N)CCN ⇌ COCC(=O)CCN + C#N	reverse of the addition of hydrogen cyanide to the carbonyl group	60.9	10.1
CCCN + COCC=O ⇌ COCC(=O)CCN + C	reverse of the exchange of groups with methane	-49.1	-38.2
CN=C(CCN)COC + O ⇌ COCC(=O)CCN + CN	reverse of the imine formation with methylamine	-5.3	-10.0
COCC(=O)CC(N)Cl + Cl ⇌ COCC(=O)CCN + ClCl	reverse of the chlorination of a saturated carbon	144.8	138.7
COCC(O)(C[N+](=O)[O-])OC ⇌ COCC(=O)C[N+](=O)[O-] + CO	reverse of the addition of methanol to the carbonyl group	57.8	1.3
COCC(C[N+](=O)[O-])=NO + O ⇌ COCC(=O)C[N+](=O)[O-] + NO	reverse of the oxime formation	56.6	50.0
COCC(O)(O)C[N+](=O)[O-] ⇌ COCC(=O)C[N+](=O)[O-] + O	reverse of the hydration of the carbonyl group	41.1	-8.6
COCC(C)=O + C[N+](=O)[O-] ⇌ COCC(=O)C[N+](=O)[O-] + C	reverse of the exchange of groups with methane	0.2	14.0
COCC(O)C[N+](=O)[O-] ⇌ COCC(=O)C[N+](=O)[O-] + [H][H]	reverse of the hydrogenation of the C=O bond	86.4	49.0
CC[N+](=O)[O-] + COCC=O ⇌ COCC(=O)C[N+](=O)[O-] + C	reverse of the exchange of groups with methane	-24.0	-11.7
COC(Cl)C(=O)C[N+](=O)[O-] + Cl ⇌ COCC(=O)C[N+](=O)[O-] + ClCl	reverse of the chlorination of a saturated carbon	125.6	123.6
CN=C(COC)C[N+](=O)[O-] + O ⇌ COCC(=O)C[N+](=O)[O-] + CN	reverse of the imine formation with methylamine	14.5	9.6
COOCC(O)(C#N)CC=O ⇌ COOCC(=O)CC=O + C#N	reverse of the addition of hydrogen cyanide to the carbonyl group	45.6	-3.1
COOCC(O)CC=O ⇌ COOCC(=O)CC=O + [H][H]	reverse of the hydrogenation of the C=O bond	66.1	28.9
COOCC(=O)CC=NO + O ⇌ COOCC(=O)CC=O + NO	reverse of the oxime formation	55.3	50.3
O=CCC(=O)COOCCl + Cl ⇌ COOCC(=O)CC=O + ClCl	reverse of the chlorination of a saturated carbon	117.9	114.7
CCOOC + O=CCC=O ⇌ COOCC(=O)CC=O + C	reverse of the exchange of groups with methane	-41.6	-28.5
CCC=O + COOCC=O ⇌ COOCC(=O)CC=O + C	reverse of the exchange of groups with methane	-37.7	-26.5
CN=C(CC=O)COOC + O ⇌ COOCC(=O)CC=O + CN	reverse of the imine formation with methylamine	4.5	-0.7
COOCC(=O)CC(O)OC ⇌ COOCC(=O)CC=O + CO	reverse of the addition of methanol to the carbonyl group	54.6	-2.1
CCP(C)C + O=CCO ⇌ CP(C)CC(=O)CO + C	reverse of the exchange of groups with methane	-50.8	-39.7
CP(C)CC(O)(O)CO ⇌ CP(C)CC(=O)CO + O	reverse of the hydration of the carbonyl group	23.1	-25.0
CP(C)C(Cl)C(=O)CO + Cl ⇌ CP(C)CC(=O)CO + ClCl	reverse of the chlorination of a saturated carbon	106.5	105.8
CP(C)CC(O)CO ⇌ CP(C)CC(=O)CO + [H][H]	reverse of the hydrogenation of the C=O bond	54.8	19.5
CCO + CP(C)CC=O ⇌ CP(C)CC(=O)CO + C	reverse of the exchange of groups with methane	-49.1	-37.3
COC(O)(CO)CP(C)C ⇌ CP(C)CC(=O)CO + CO	reverse of the addition of methanol to the carbonyl group	35.0	-19.7
CP(C)CC(=O)C=O + [H][H] ⇌ CP(C)CC(=O)CO	reverse of the loss of hydrogen from the alcohol	-97.8	-60.3
CP(C)CC(CO)=NO + O ⇌ CP(C)CC(=O)CO + NO	reverse of the oxime formation	36.6	32.1